Geometry, computed (isolated molecules, Å, at the energy minimum):

11
CH6BO2P
H -0.659 0.230 -1.488
C 0.043 -0.169 -0.760
H -0.804 -2.473 -1.245
H 1.020 -0.383 1.692
B 0.362 0.891 0.364
H -1.828 -1.466 0.243
H 0.980 -0.367 -1.291
O 0.111 2.204 0.111
P -0.487 -1.791 -0.052
H 0.365 2.762 0.850
O 0.898 0.562 1.576
SMILES: OB(O)CP

24
C12H10N2
N -0.721 -0.121 0.580
H 0.957 -4.078 -1.842
N -2.696 2.948 2.683
C 1.026 -0.817 -0.919
H 3.734 -1.013 -2.957
H -1.480 2.298 -0.394
C 1.292 -3.052 -1.779
C 2.858 -1.329 -2.410
H -2.639 4.035 0.941
C -1.731 0.744 2.596
H -1.506 -0.184 3.100
C 0.308 0.173 -0.114
H 2.962 -3.358 -3.096
H 2.491 0.611 -1.562
H -0.286 -2.440 -0.444
C 2.159 -0.417 -1.626
C -1.364 0.923 1.264
H -2.653 1.671 4.294
C 2.423 -2.646 -2.487
C -2.363 3.094 1.400
C -1.702 2.128 0.651
H 0.710 1.192 -0.133
C -2.374 1.782 3.254
C 0.594 -2.145 -0.998
SMILES: C(=N\c1ccncc1)/c1ccccc1

20
C9H9NO
C 0.551 0.002 0.894
N -2.756 1.196 2.058
C -1.739 0.709 1.229
O 1.046 -0.963 -3.773
C -0.929 0.144 -0.978
C -1.951 0.563 -0.146
C 2.830 -0.855 -0.811
H -3.684 0.996 1.725
H 2.814 -1.654 -0.068
H -1.129 0.043 -2.038
H 1.519 -0.213 1.324
H -0.284 0.533 2.794
C 1.232 -0.791 -2.635
H -2.924 0.788 -0.563
C -0.474 0.423 1.734
C 1.446 -0.596 -1.348
H -2.657 0.928 3.023
H 3.511 -1.149 -1.606
H 3.231 0.042 -0.337
C 0.347 -0.147 -0.478
SMILES: CC(=C=O)c1ccc(N)cc1

28
C8H16N2O2
H -3.387 -1.594 1.098
H 0.226 0.482 2.825
N -0.903 1.799 -1.928
H 3.279 -1.394 0.751
H 1.399 1.488 1.986
C 1.796 -0.533 -0.571
H -1.726 1.624 -1.366
O -2.269 -0.072 0.229
C -1.061 -0.489 0.659
H 2.462 -0.460 -1.434
C -0.062 0.638 0.680
H -2.959 -1.846 -0.602
C 2.611 -0.534 0.720
H 1.270 -1.412 1.958
O -0.847 -1.636 0.971
H 1.377 1.568 -0.561
C 0.811 0.631 -0.593
H -4.171 -0.608 -0.169
H 0.682 0.712 -2.716
H -0.533 -0.317 -1.975
C -0.009 0.644 -1.875
H 3.237 0.363 0.753
C 0.838 0.552 1.925
C -3.258 -1.105 0.136
H -0.622 1.573 0.704
H 1.253 -1.479 -0.655
N 1.791 -0.544 1.925
H -1.224 1.951 -2.874
SMILES: COC(=O)[C@H]1CNCC[C@H]1CN